Computed conformers (gas phase, atoms numbered as in the SMILES, hydrogens last, ±0.004 eV)

C=C[C@H]1C[C@H](S(=O)(=O)N[C@@H]2CCCCS2)CC[C@H]1/C=N\O:

| conformer | shape | relative energy (eV) |
| --- | --- | --- |
| 1 | C1-C2-C3-C4 14°; C4-C5-S6-O7 -53°; C5-S6-N9-C10 -102°; S6-N9-C10-C11 -95°; C17-C18-C19-N20 -158°; C2 on C3 axial; S6 on C5 equatorial; C19 on C18 equatorial; N9 on C10 equatorial | 0.000 |
| 2 | C1-C2-C3-C4 123°; C4-C5-S6-O7 -178°; C5-S6-N9-C10 -100°; S6-N9-C10-C11 -97°; C17-C18-C19-N20 -155°; C2 on C3 axial; S6 on C5 equatorial; C19 on C18 equatorial; N9 on C10 equatorial | 0.013 |
| 3 | C1-C2-C3-C4 122°; C4-C5-S6-O7 -56°; C5-S6-N9-C10 -104°; S6-N9-C10-C11 -96°; C17-C18-C19-N20 -155°; C2 on C3 axial; S6 on C5 equatorial; C19 on C18 equatorial; N9 on C10 equatorial | 0.024 |
| 4 | C1-C2-C3-C4 13°; C4-C5-S6-O7 61°; C5-S6-N9-C10 -72°; S6-N9-C10-C11 -144°; C17-C18-C19-N20 30°; C2 on C3 axial; S6 on C5 equatorial; C19 on C18 equatorial; N9 on C10 equatorial | 0.109 |
| 5 | C1-C2-C3-C4 116°; C4-C5-S6-O7 63°; C5-S6-N9-C10 107°; S6-N9-C10-C11 -147°; C17-C18-C19-N20 37°; C2 on C3 axial; S6 on C5 equatorial; C19 on C18 equatorial; N9 on C10 equatorial | 0.244 |

C=C[C@H]1C[C@H](S(=O)(=O)Nc2nnc(N(C)C)[nH]2)N[C@@H]2CCC[C@@H]12:

| conformer | shape | relative energy (eV) |
| --- | --- | --- |
| 1 | C1-C2-C3-C4 119°; C4-C5-S6-O7 -164°; C5-S6-N9-C10 -90°; S6-N9-C10-N11 -127°; N12-C13-N14-C15 -137°; C2 on C3 axial; S6 on C5 equatorial; C20 on C19 equatorial; C22 on C23 equatorial; hydrogen bond N17-H···N18 2.03 Å | 0.000 |
| 2 | C1-C2-C3-C4 120°; C4-C5-S6-O7 -53°; C5-S6-N9-C10 -56°; S6-N9-C10-N11 113°; N12-C13-N14-C15 -13°; C2 on C3 axial; S6 on C5 equatorial; C20 on C19 equatorial; C22 on C23 equatorial | 0.017 |
| 3 | C1-C2-C3-C4 7°; C4-C5-S6-O7 83°; C5-S6-N9-C10 -56°; S6-N9-C10-N11 115°; N12-C13-N14-C15 11°; C2 on C3 axial; S6 on C5 equatorial; C20 on C19 equatorial; C22 on C23 equatorial | 0.023 |
| 4 | C1-C2-C3-C4 7°; C4-C5-S6-O7 45°; C5-S6-N9-C10 -64°; S6-N9-C10-N11 126°; N12-C13-N14-C15 10°; C2 on C3 axial; S6 on C5 equatorial; C20 on C19 equatorial; C22 on C23 equatorial; hydrogen bond N17-H···O8 2.22 Å | 0.090 |
| 5 | C1-C2-C3-C4 117°; C4-C5-S6-O7 173°; C5-S6-N9-C10 -95°; S6-N9-C10-N11 -172°; N12-C13-N14-C15 -135°; C2 on C3 axial; S6 on C5 equatorial; C20 on C19 equatorial; C22 on C23 equatorial; hydrogen bond N17-H···O7 2.16 Å | 0.169 |

C=C[C@H]1C[C@@H](S(=O)(=O)Nc2nnc(N(C)C)[nH]2)N[C@H]2CCC[C@@H]12:

| conformer | shape | relative energy (eV) |
| --- | --- | --- |
| 1 | C1-C2-C3-C4 119°; C4-C5-S6-O7 -66°; C5-S6-N9-C10 59°; S6-N9-C10-N11 -125°; N12-C13-N14-C15 143°; C2 on C3 equatorial; S6 on C5 equatorial; C20 on C19 equatorial; C22 on C23 axial | 0.000 |
| 2 | C1-C2-C3-C4 -3°; C4-C5-S6-O7 -66°; C5-S6-N9-C10 59°; S6-N9-C10-N11 -126°; N12-C13-N14-C15 142°; C2 on C3 equatorial; S6 on C5 equatorial; C20 on C19 equatorial; C22 on C23 axial | 0.019 |
| 3 | C1-C2-C3-C4 -2°; C4-C5-S6-O7 -64°; C5-S6-N9-C10 60°; S6-N9-C10-N11 -127°; N12-C13-N14-C15 143°; C2 on C3 equatorial; S6 on C5 equatorial; C20 on C19 equatorial; C22 on C23 axial | 0.020 |
| 4 | C1-C2-C3-C4 -6°; C4-C5-S6-O7 -25°; C5-S6-N9-C10 -57°; S6-N9-C10-N11 114°; N12-C13-N14-C15 9°; C2 on C3 equatorial; S6 on C5 equatorial; C20 on C19 equatorial; C22 on C23 axial | 0.073 |

C=C[C@@H]1C[C@H](S(C)(=O)=O)C1:

| conformer | shape | relative energy (eV) |
| --- | --- | --- |
| 1 | C1-C2-C3-C4 -129°; C4-C5-S6-C7 70° | 0.000 |
| 2 | C1-C2-C3-C4 51°; C4-C5-S6-C7 -170° | 0.069 |
| 3 | C1-C2-C3-C4 -127°; C4-C5-S6-C7 -55° | 0.081 |